**Vibrations (calculated, gas phase, harmonic)**

OCc1cccc(C2CC2)n1, C9H11NO

Frequencies (harmonic, cm-1): 47, 70, 129, 146, 187, 255, 338, 399, 422, 438, 488, 570, 608, 633, 707, 758, 794, 796, 836, 894, 895, 932, 965, 1005, 1013, 1039, 1057, 1087, 1099, 1104, 1123, 1129, 1179, 1206, 1211, 1233, 1258, 1265, 1281, 1339, 1422, 1462, 1463, 1473, 1503, 1512, 1520, 1629, 1646, 3012, 3040, 3150, 3152, 3182, 3186, 3197, 3208, 3241, 3253, 3678
Zero-point energy: 5.013 eV
Entropy at 298.15 K (vibrations below 60 cm^-1 counted as 60): 410.1 J/(mol K)
Rotational constants (GHz): 1.527, 0.975, 0.626

OCc1cccc(Cc2ccccc2)n1, C13H13NO

Frequencies (harmonic, cm-1): 15, 26, 44, 57, 166, 177, 189, 246, 299, 378, 410, 418, 437, 468, 480, 524, 579, 624, 629, 644, 711, 730, 750, 777, 794, 848, 861, 910, 911, 942, 981, 989, 1006, 1007, 1015, 1018, 1040, 1050, 1097, 1102, 1119, 1162, 1173, 1184, 1200, 1225, 1246, 1258, 1266, 1296, 1318, 1343, 1345, 1370, 1461, 1474, 1482, 1489, 1503, 1518, 1532, 1627, 1633, 1646, 1653, 3012, 3040, 3056, 3110, 3169, 3177, 3185, 3187, 3195, 3196, 3207, 3207, 3681
Zero-point energy: 6.279 eV
Entropy at 298.15 K (vibrations below 60 cm^-1 counted as 60): 472.8 J/(mol K)
Rotational constants (GHz): 1.130, 0.349, 0.302

Oc1cccc(-c2ccccc2)n1, C11H9NO

Frequencies (harmonic, cm-1): 46, 91, 128, 216, 253, 309, 356, 411, 436, 468, 510, 526, 572, 625, 632, 673, 706, 727, 748, 777, 823, 860, 892, 918, 941, 992, 1002, 1006, 1008, 1018, 1048, 1094, 1099, 1106, 1162, 1174, 1199, 1232, 1291, 1306, 1333, 1357, 1368, 1466, 1497, 1504, 1542, 1624, 1636, 1652, 1658, 3180, 3187, 3195, 3197, 3206, 3214, 3220, 3228, 3790
Zero-point energy: 4.738 eV
Entropy at 298.15 K (vibrations below 60 cm^-1 counted as 60): 410.0 J/(mol K)
Rotational constants (GHz): 2.074, 0.478, 0.395

Oc1cccc(O)n1, C5H5NO2

Frequencies (harmonic, cm-1): 205, 243, 342, 449, 479, 496, 509, 556, 572, 690, 746, 761, 807, 866, 999, 1008, 1012, 1087, 1148, 1218, 1226, 1301, 1371, 1385, 1518, 1522, 1641, 1688, 3200, 3234, 3237, 3802, 3803
Zero-point energy: 2.673 eV
Entropy at 298.15 K (vibrations below 60 cm^-1 counted as 60): 323.1 J/(mol K)
Rotational constants (GHz): 3.732, 2.023, 1.312

Sc1cccc(S)n1, C5H5NS2

Frequencies (harmonic, cm-1): 162, 172, 187, 232, 249, 340, 409, 432, 446, 590, 668, 739, 791, 816, 887, 904, 920, 996, 1000, 1107, 1169, 1183, 1193, 1267, 1432, 1457, 1606, 1614, 2721, 2722, 3193, 3208, 3215
Zero-point energy: 2.357 eV
Entropy at 298.15 K (vibrations below 60 cm^-1 counted as 60): 359.6 J/(mol K)
Rotational constants (GHz): 2.737, 0.951, 0.706